## Electron affinities of radicals, computed (gas phase, 298.15 K, ±2 kJ/mol)

radical,anion,electron affinity (kJ/mol)
CS(=O)(=O)[C]1CCC(O)c2nc[nH]c21,CS(=O)(=O)[C-]1CCC(O)c2nc[nH]c21,202.6
CS(=O)(=O)C1CC[C]1C(N)=O,CS(=O)(=O)C1CC[C-]1C(N)=O,206.5
CS(=O)(=O)[C]1CCC1C(N)=O,CS(=O)(=O)[C-]1CCC1C(N)=O,225.5
[CH2]S(=O)(=O)C1CCC1C(N)=O,[CH2-]S(=O)(=O)C1CCC1C(N)=O,264.8
[CH2]S(=O)(=O)C1CCC(O)c2nc[nH]c21,[CH2-]S(=O)(=O)C1CCC(O)c2nc[nH]c21,265.6
CS(=O)(=O)C1CCC(O)C2=C1[N]C=N2,CS(=O)(=O)C1CCC(O)c2nc[n-]c21,320.4
CS(=O)(=O)C1CCC1C([NH])=O,CS(=O)(=O)C1CCC1C([NH-])=O,340.7